Geometry, computed (gas phase, Å, at the energy minimum):

C[Si](C)(CCC(=O)c1nnn[nH]1)n1cccc1/C=N/O, C11H16N6O2Si:

36
C[Si](C)(CCC(=O)c1nnn[nH]1)n1cccc1/C=N/O
C -0.72 2.74 -1.68
Si -0.35 0.99 -1.14
C -1.57 -0.15 -1.95
C -0.43 0.95 0.74
C -1.71 0.26 1.24
C -1.71 0.23 2.74
O -2.11 1.13 3.45
C -1.14 -0.97 3.41
N -0.72 -2.11 2.89
N -0.33 -2.88 3.93
N -0.50 -2.25 5.05
N -1.01 -1.06 4.74
N 1.29 0.63 -1.73
C 2.02 1.52 -2.50
C 3.15 0.92 -2.97
C 3.13 -0.41 -2.49
C 1.99 -0.56 -1.73
C 1.60 -1.75 -1.01
N 0.64 -1.74 -0.17
O 0.44 -3.01 0.38
H -1.72 3.00 -1.31
H -0.74 2.85 -2.76
H -0.02 3.46 -1.26
H -1.49 -0.05 -3.03
H -1.40 -1.19 -1.69
H -2.59 0.12 -1.66
H 0.45 0.43 1.12
H -0.40 1.98 1.12
H -2.59 0.81 0.93
H -1.75 -0.76 0.85
H -1.25 -0.37 5.43
H 1.67 2.53 -2.66
H 3.91 1.38 -3.59
H 3.87 -1.18 -2.65
H 2.18 -2.66 -1.18
H -0.09 -2.81 1.17

Rotational constants (GHz): 0.539, 0.194, 0.161

CCC[C@H](O)[C@H](O)Br, C5H11BrO2:

19
CCC[C@H](O)[C@H](O)Br
C 1.79 2.07 -0.22
C 0.74 1.04 -0.60
C 0.07 0.44 0.63
C -1.10 -0.48 0.31
O -1.70 -1.02 1.47
C -0.79 -1.62 -0.66
O -1.90 -2.40 -0.87
Br 0.70 -2.72 0.10
H 1.35 2.88 0.35
H 2.26 2.50 -1.10
H 2.57 1.61 0.39
H -0.02 1.50 -1.24
H 1.20 0.25 -1.19
H 0.80 -0.11 1.22
H -0.32 1.24 1.26
H -1.89 0.09 -0.18
H -1.01 -1.49 1.95
H -0.40 -1.30 -1.61
H -2.35 -2.47 -0.01

Rotational constants (GHz): 1.689, 0.877, 0.696

CCO[C@H]1C[C@H]2CN[C@H](NO)[C@H]2[C@H]1B(O)O, C9H19BN2O4:

35
CCO[C@H]1C[C@H]2CN[C@H](NO)[C@H]2[C@H]1B(O)O
C 0.53 -3.61 -0.08
C 1.17 -2.46 -0.81
O 0.83 -1.27 -0.13
C 1.38 -0.10 -0.72
C 0.59 0.35 -1.97
C -0.42 1.42 -1.50
C -1.88 1.02 -1.69
N -2.06 0.06 -0.60
C -1.39 0.57 0.58
N -2.39 1.30 1.40
O -1.69 1.84 2.54
C -0.26 1.48 0.04
C 1.18 1.02 0.29
B 1.66 0.63 1.75
O 0.94 0.84 2.88
O 2.91 0.11 1.86
H -0.55 -3.49 -0.07
H 0.88 -3.65 0.94
H 0.77 -4.55 -0.57
H 0.82 -2.42 -1.85
H 2.26 -2.57 -0.84
H 2.44 -0.28 -0.94
H 1.28 0.77 -2.71
H 0.09 -0.49 -2.43
H -0.21 2.38 -1.96
H -2.53 1.90 -1.62
H -2.06 0.53 -2.65
H -3.02 -0.20 -0.42
H -1.02 -0.24 1.20
H -2.65 2.13 0.88
H -2.20 1.49 3.28
H -0.42 2.49 0.43
H 1.83 1.85 -0.04
H 0.06 1.22 2.74
H 3.12 -0.08 2.78

Rotational constants (GHz): 0.590, 0.500, 0.378